Computed conformers (isolated molecules, atoms numbered as in the SMILES, hydrogens last, ±0.1 kcal/mol):

**C/C(=C\F)[C@H]1CO1**

conformer: shape; energy above the lowest (kcal/mol)
1: C1-C2-C5-C6 104°; 0.00
2: C1-C2-C5-C6 -140°; 0.84

**C/C(=C/F)OC(F)(F)F**

conformer: shape | energy above the lowest (kcal/mol)
1: C1-C2-O5-C6 -54°; C2-O5-C6-F7 -165° | 0.00
2: C1-C2-O5-C6 180°; C2-O5-C6-F7 -61° | 1.39

**C/C(=C/N(C)C)C(=O)O**

1: C2-C3-N4-C5 -119°; C1-C2-C7-O8 0°; C2-C7-O9-H20 0° | 0.00
2: C2-C3-N4-C5 17°; C1-C2-C7-O8 -158°; C2-C7-O9-H20 -175° | 0.65

**C/C(=C\N(C)C)C(=O)O**

1: C2-C3-N4-C5 -162°; C1-C2-C7-O8 1°; C2-C7-O9-H20 -179° | 0.00
2: C2-C3-N4-C5 -1°; C1-C2-C7-O8 -179°; C2-C7-O9-H20 180° | 0.40

**C/C(=C/N(C)C)C(F)F**

1: C2-C3-N4-C5 -155°; C1-C2-C7-F8 -43° | 0.00
2: C2-C3-N4-C5 153°; C1-C2-C7-F8 137° | 2.21

**C/C(=C/N(C)C)Cc1ccccc1**

1: C2-C3-N4-C5 -152°; C1-C2-C7-C8 -60°; C2-C7-C8-C9 -69° | 0.00
2: C2-C3-N4-C5 -127°; C1-C2-C7-C8 -73°; C2-C7-C8-C9 101° | 0.00
3: C2-C3-N4-C5 -79°; C1-C2-C7-C8 -67°; C2-C7-C8-C9 155° | 0.04
4: C2-C3-N4-C5 -6°; C1-C2-C7-C8 80°; C2-C7-C8-C9 28° | 1.28
5: C2-C3-N4-C5 -139°; C1-C2-C7-C8 -70°; C2-C7-C8-C9 -55° | 2.25